## Enthalpies of homolysis, calculated (gas phase, 298.15 K, ±2 kJ/mol)

### CN(C)c1cccc(NCBr)c1

bond,radicals formed,enthalpy of homolysis (kJ/mol)
C-H,CN(C)c1cc[c]c(NCBr)c1 + [H] (hydrogen atom),479
C-H,CN(C)c1c[c]cc(NCBr)c1 + [H] (hydrogen atom),470
C-H,CN(C)c1[c]ccc(NCBr)c1 + [H] (hydrogen atom),470
C-H,CN(C)c1[c]c(NCBr)ccc1 + [H] (hydrogen atom),466
C-N,CN(C)c1c[c]ccc1 + [NH]CBr,435
C-H,CN(C)c1cccc(N[CH]Br)c1 + [H] (hydrogen atom),402
C-N,C[N]C + BrCNc1c[c]ccc1,399
N-H,CN(C)c1cccc([N]CBr)c1 + [H] (hydrogen atom),382
C-H,[CH2]N(C)c1cccc(NCBr)c1 + [H] (hydrogen atom),377
C-N,CN(C)c1cccc([NH])c1 + [CH2]Br,322
C-N,[CH3] (methyl radical) + C[N]c1cccc(NCBr)c1,293
C-Br,[CH2]Nc1cccc(N(C)C)c1 + [Br] (bromine atom),276

### CN(C)c1cccc(NCC2CC2)c1

bond,radicals formed,enthalpy of homolysis (kJ/mol)
C-H,CN(C)c1cc[c]c(NCC2CC2)c1 + [H] (hydrogen atom),476
C-H,CN(C)c1[c]ccc(NCC2CC2)c1 + [H] (hydrogen atom),469
C-H,CN(C)c1c[c]cc(NCC2CC2)c1 + [H] (hydrogen atom),468
C-H,CN(C)c1[c]c(NCC2CC2)ccc1 + [H] (hydrogen atom),465
C-H,CN(C)c1cccc(NCC2[CH]C2)c1 + [H] (hydrogen atom),456
C-H,CN(C)c1cccc(NC[C]2CC2)c1 + [H] (hydrogen atom),449
C-N,CN(C)c1c[c]ccc1 + [NH]CC1CC1,420
C-N,C[N]C + [c]1cccc(NCC2CC2)c1,393
C-C,[CH2]Nc1cccc(N(C)C)c1 + [CH]1CC1,377
C-H,CN(C)c1cccc(N[CH]C2CC2)c1 + [H] (hydrogen atom),377
C-H,[CH2]N(C)c1cccc(NCC2CC2)c1 + [H] (hydrogen atom),376
N-H,CN(C)c1cccc([N]CC2CC2)c1 + [H] (hydrogen atom),371
C-N,CN(C)c1cccc([NH])c1 + [CH2]C1CC1,296
C-N,[CH3] (methyl radical) + C[N]c1cccc(NCC2CC2)c1,288

### CN(C)c1cccc(NCC=O)c1

bond,radicals formed,enthalpy of homolysis (kJ/mol)
C-H,CN(C)c1cc[c]c(NCC=O)c1 + [H] (hydrogen atom),476
C-H,CN(C)c1[c]ccc(NCC=O)c1 + [H] (hydrogen atom),469
C-H,CN(C)c1c[c]cc(NCC=O)c1 + [H] (hydrogen atom),469
C-H,CN(C)c1[c]c(NCC=O)ccc1 + [H] (hydrogen atom),466
C-N,CN(C)c1c[c]ccc1 + [NH]CC=O,423
C-N,C[N]C + O=CCNc1c[c]ccc1,395
C-H,CN(C)c1cccc(NC[C]=O)c1 + [H] (hydrogen atom),381
N-H,CN(C)c1cccc([N]CC=O)c1 + [H] (hydrogen atom),376
C-H,[CH2]N(C)c1cccc(NCC=O)c1 + [H] (hydrogen atom),376
C-C,[CH2]Nc1cccc(N(C)C)c1 + [CH]=O (formyl radical),314
C-H,CN(C)c1cccc(N[CH]C=O)c1 + [H] (hydrogen atom),307
C-N,[CH3] (methyl radical) + C[N]c1cccc(NCC=O)c1,291
C-N,CN(C)c1cccc([NH])c1 + [CH2]C=O,278

### CN(C)c1cccc(NCCN)c1

bond,radicals formed,enthalpy of homolysis (kJ/mol)
C-H,CN(C)c1cc[c]c(NCCN)c1 + [H] (hydrogen atom),475
C-H,CN(C)c1[c]ccc(NCCN)c1 + [H] (hydrogen atom),469
C-H,CN(C)c1c[c]cc(NCCN)c1 + [H] (hydrogen atom),468
C-H,CN(C)c1[c]c(NCCN)ccc1 + [H] (hydrogen atom),465
C-N,CN(C)c1c[c]ccc1 + [NH]CCN,421
N-H,CN(C)c1cccc(NCC[NH])c1 + [H] (hydrogen atom),420
C-N,C[N]C + NCCNc1c[c]ccc1,392
C-H,CN(C)c1cccc(NC[CH]N)c1 + [H] (hydrogen atom),384
C-H,CN(C)c1cccc(N[CH]CN)c1 + [H] (hydrogen atom),376
C-H,[CH2]N(C)c1cccc(NCCN)c1 + [H] (hydrogen atom),376
N-H,CN(C)c1cccc([N]CCN)c1 + [H] (hydrogen atom),370
C-N,[CH2]CNc1cccc(N(C)C)c1 + [NH2] (amino radical),366
C-C,[CH2]Nc1cccc(N(C)C)c1 + [CH2]N,314
C-N,CN(C)c1cccc([NH])c1 + [CH2]CN,313
C-N,[CH3] (methyl radical) + C[N]c1cccc(NCCN)c1,287

### CN(C)c1cccc(NCCc2ccccc2)c1

bond,radicals formed,enthalpy of homolysis (kJ/mol)
C-H,CN(C)c1cc[c]c(NCCc2ccccc2)c1 + [H] (hydrogen atom),474
C-H,CN(C)c1cccc(NCCc2cc[c]cc2)c1 + [H] (hydrogen atom),472
C-H,CN(C)c1cccc(NCCc2c[c]ccc2)c1 + [H] (hydrogen atom),470
C-H,CN(C)c1cccc(NCCc2[c]cccc2)c1 + [H] (hydrogen atom),470
C-H,CN(C)c1[c]ccc(NCCc2ccccc2)c1 + [H] (hydrogen atom),469
C-H,CN(C)c1c[c]cc(NCCc2ccccc2)c1 + [H] (hydrogen atom),468
C-H,CN(C)c1[c]c(NCCc2ccccc2)ccc1 + [H] (hydrogen atom),468
C-C,[CH2]CNc1cccc(N(C)C)c1 + [c]1ccccc1 (phenyl radical),438
C-N,CN(C)c1c[c]ccc1 + [NH]CCc1ccccc1,426
C-N,C[N]C + [c]1cccc(NCCc2ccccc2)c1,394
C-H,CN(C)c1cccc(N[CH]Cc2ccccc2)c1 + [H] (hydrogen atom),385
C-H,CN(C)c1cccc(NC[CH]c2ccccc2)c1 + [H] (hydrogen atom),378
C-H,[CH2]N(C)c1cccc(NCCc2ccccc2)c1 + [H] (hydrogen atom),376
N-H,CN(C)c1cccc([N]CCc2ccccc2)c1 + [H] (hydrogen atom),375
C-N,CN(C)c1cccc([NH])c1 + [CH2]Cc1ccccc1,314
C-C,[CH2]Nc1cccc(N(C)C)c1 + [CH2]c1ccccc1 (benzyl radical),294
C-N,[CH3] (methyl radical) + C[N]c1cccc(NCCc2ccccc2)c1,290

### CN(C)c1cccc(NCCl)c1

bond,radicals formed,enthalpy of homolysis (kJ/mol)
C-H,CN(C)c1cc[c]c(NCCl)c1 + [H] (hydrogen atom),478
C-H,CN(C)c1c[c]cc(NCCl)c1 + [H] (hydrogen atom),470
C-H,CN(C)c1[c]ccc(NCCl)c1 + [H] (hydrogen atom),470
C-H,CN(C)c1[c]c(NCCl)ccc1 + [H] (hydrogen atom),466
C-N,CN(C)c1c[c]ccc1 + [NH]CCl,430
C-N,C[N]C + ClCNc1c[c]ccc1,397
C-H,CN(C)c1cccc(N[CH]Cl)c1 + [H] (hydrogen atom),396
N-H,CN(C)c1cccc([N]CCl)c1 + [H] (hydrogen atom),383
C-H,[CH2]N(C)c1cccc(NCCl)c1 + [H] (hydrogen atom),376
C-Cl,[CH2]Nc1cccc(N(C)C)c1 + [Cl] (chlorine atom),330
C-N,CN(C)c1cccc([NH])c1 + [CH2]Cl,314
C-N,[CH3] (methyl radical) + C[N]c1cccc(NCCl)c1,294